## Calculated conformers (isolated molecules, atoms numbered as in the SMILES, hydrogens last, ±0.1 kcal/mol)

### CS(=O)(=O)c1ccc(S)c(NC(=O)N2CC[C@H]3CSCS[C@H]3C2)c1

conformer	shape	ΔE (kcal/mol)
1	C1-S2-C5-C6 -107°; C7-C8-S9-H30 -104°; C8-C10-N11-C12 171°; C10-N11-C12-O13 6°; N11-C12-N14-C15 -22°; C16 on C17 axial; C23 on C22 equatorial	0.00
2	C1-S2-C5-C6 103°; C7-C8-S9-H30 97°; C8-C10-N11-C12 -152°; C10-N11-C12-O13 4°; N11-C12-N14-C15 -171°	0.03
3	C1-S2-C5-C6 106°; C7-C8-S9-H30 -114°; C8-C10-N11-C12 -157°; C10-N11-C12-O13 1°; N11-C12-N14-C15 -164°	2.29
4	C1-S2-C5-C6 105°; C7-C8-S9-H30 95°; C8-C10-N11-C12 -154°; C10-N11-C12-O13 -1°; N11-C12-N14-C15 -173°	2.45
5	C1-S2-C5-C6 -93°; C7-C8-S9-H30 -147°; C8-C10-N11-C12 -173°; C10-N11-C12-O13 -129°; N11-C12-N14-C15 -174°	2.84

### CS(=O)(=O)c1ccc(S)c(NC(=O)N2CC[C@H]3CSCS[C@@H]3C2)c1

conformer	shape	ΔE (kcal/mol)
1	C1-S2-C5-C6 -109°; C7-C8-S9-H30 -104°; C8-C10-N11-C12 163°; C10-N11-C12-O13 4°; N11-C12-N14-C15 -171°; C16 on C17 equatorial; C23 on C22 equatorial	0.00
2	C1-S2-C5-C6 106°; C7-C8-S9-H30 -121°; C8-C10-N11-C12 -157°; C10-N11-C12-O13 -6°; N11-C12-N14-C15 -167°; C16 on C17 equatorial; C23 on C22 equatorial	0.12
3	C1-S2-C5-C6 96°; C7-C8-S9-H30 105°; C8-C10-N11-C12 172°; C10-N11-C12-O13 -6°; N11-C12-N14-C15 -177°; C16 on C17 equatorial; C23 on C22 equatorial	0.92
4	C1-S2-C5-C6 -95°; C7-C8-S9-H30 -138°; C8-C10-N11-C12 177°; C10-N11-C12-O13 -132°; N11-C12-N14-C15 33°; C16 on C17 equatorial; C23 on C22 equatorial	1.24
5	C1-S2-C5-C6 -102°; C7-C8-S9-H30 111°; C8-C10-N11-C12 158°; C10-N11-C12-O13 -5°; N11-C12-N14-C15 -175°	4.46

### CS(=O)(=O)c1ccc(S)cc1C(N)N

conformer	shape	ΔE (kcal/mol)
1	C1-S2-C5-C6 -104°; C7-C8-S9-H20 -180°; C10-C11-C12-N13 28°; C11-C12-N13-H23 -174°; C11-C12-N14-H25 -68°; hydrogen bond N14-H···O3 2.23 Å	0.00
2	C1-S2-C5-C6 105°; C7-C8-S9-H20 1°; C10-C11-C12-N13 -29°; C11-C12-N13-H23 -66°; C11-C12-N14-H25 67°; hydrogen bond N14-H···O3 2.25 Å	0.14
3	C1-S2-C5-C6 -97°; C7-C8-S9-H20 -180°; C10-C11-C12-N13 -99°; C11-C12-N13-H23 -62°; C11-C12-N14-H25 -156°; hydrogen bond N13-H···O4 2.20 Å; hydrogen bond N14-H···O4 2.12 Å	1.00
4	C1-S2-C5-C6 -103°; C7-C8-S9-H20 2°; C10-C11-C12-N13 -29°; C11-C12-N13-H23 59°; C11-C12-N14-H25 -59°	1.76
5	C1-S2-C5-C6 110°; C7-C8-S9-H20 178°; C10-C11-C12-N13 -67°; C11-C12-N13-H23 59°; C11-C12-N14-H25 63°	2.07